**Bond lengths and angles of COCCCC1CC1 (computed, isolated molecules, atoms numbered as in the SMILES, hydrogens last)**

{"bond": "C1-O2", "length_angstrom": 1.407}
{"bond": "O2-C3", "length_angstrom": 1.413}
{"bond": "C3-C4", "length_angstrom": 1.513}
{"bond": "C4-C5", "length_angstrom": 1.527}
{"bond": "C5-C6", "length_angstrom": 1.506}
{"bond": "C6-C7", "length_angstrom": 1.501}
{"bond": "C7-C8", "length_angstrom": 1.505}
{"bond": "C8-C6", "length_angstrom": 1.503}

{"angle": "C1-O2-C3", "value_degrees": 111.3}
{"angle": "O2-C3-C4", "value_degrees": 108.9}
{"angle": "C3-C4-C5", "value_degrees": 113.7}
{"angle": "C4-C5-C6", "value_degrees": 113.6}
{"angle": "C5-C6-C7", "value_degrees": 119.3}
{"angle": "C5-C6-C8", "value_degrees": 119.7}
{"angle": "C7-C6-C8", "value_degrees": 60.1}
{"angle": "C6-C7-C8", "value_degrees": 60.0}
{"angle": "C7-C8-C6", "value_degrees": 59.9}